## Calculated deprotonation enthalpies (isolated molecules, 298.15 K, from a machine-learned potential, ±0.5 kcal/mol)

### NCC=NCCO

ion formed    atom  deprotonation enthalpy (kcal/mol)
NCC=NCC[O-]   O     368.3
[NH-]CC=NCCO  N     385.4

### NCCC=NCCN

ion formed     atom  deprotonation enthalpy (kcal/mol)
[NH-]CCC=NCCN  N     383.9
[NH-]CCN=CCCN  N     384.3

### NCCC=NCCO

ion formed     atom  deprotonation enthalpy (kcal/mol)
NCCC=NCC[O-]   O     363.3
[NH-]CCC=NCCO  N     389.0

### NCCN=CCC1CC1

ion formed        atom  deprotonation enthalpy (kcal/mol)
[NH-]CCN=CCC1CC1  N     392.3

### NCCN=CCCO

ion formed    atom  deprotonation enthalpy (kcal/mol)
NCCN=CCC[O-]  O     367.4

### NCCN=CCO

ion formed   atom  deprotonation enthalpy (kcal/mol)
NCCN=CC[O-]  O     372.7

### NCN=CCC(F)(F)F

ion formed          atom  deprotonation enthalpy (kcal/mol)
[NH-]CN=CCC(F)(F)F  N     385.0